# Conformers (calculated, isolated molecules, atoms numbered as in the SMILES, hydrogens last, ±0.4 kJ/mol)

## C#C/C=N\C(=O)Cc1ccc(C)cc1

conformer,shape,relative energy (kJ/mol)
1,C3-N4-C5-O6 81°; N4-C5-C7-C8 80°; C5-C7-C8-C9 79°,0.00
2,C3-N4-C5-O6 -81°; N4-C5-C7-C8 -79°; C5-C7-C8-C9 -79°,0.08
3,C3-N4-C5-O6 80°; N4-C5-C7-C8 75°; C5-C7-C8-C9 83°,0.15

## OCCn1cc(NO)c(Cl)n1

conformer,shape,relative energy (kJ/mol)
1,H12-O1-C2-C3 53°; O1-C2-C3-N4 -72°; C2-C3-N4-C5 -134°; C5-C6-N7-O8 -27°; C6-N7-O8-H19 127°; hydrogen bond O1-H···N11 2.07 Å,0.00
2,H12-O1-C2-C3 53°; O1-C2-C3-N4 -72°; C2-C3-N4-C5 -130°; C5-C6-N7-O8 -100°; C6-N7-O8-H19 -118°; hydrogen bond O1-H···N11 2.08 Å,3.31
3,H12-O1-C2-C3 69°; O1-C2-C3-N4 -63°; C2-C3-N4-C5 97°; C5-C6-N7-O8 -33°; C6-N7-O8-H19 127°,4.56
4,H12-O1-C2-C3 169°; O1-C2-C3-N4 -70°; C2-C3-N4-C5 86°; C5-C6-N7-O8 30°; C6-N7-O8-H19 -126°,8.61
5,H12-O1-C2-C3 -78°; O1-C2-C3-N4 -178°; C2-C3-N4-C5 100°; C5-C6-N7-O8 28°; C6-N7-O8-H19 -127°,12.57

## COCCO[C@H]1C[C@]1(NCNN)B(O)O

conformer,shape,relative energy (kJ/mol)
1,C1-O2-C3-C4 178°; O2-C3-C4-O5 -71°; C3-C4-O5-C6 90°; C4-O5-C6-C7 83°; C7-C8-N9-C10 146°,0.00
2,C1-O2-C3-C4 -85°; O2-C3-C4-O5 73°; C3-C4-O5-C6 -169°; C4-O5-C6-C7 80°; C7-C8-N9-C10 -71°,23.43
3,C1-O2-C3-C4 -59°; O2-C3-C4-O5 -48°; C3-C4-O5-C6 -69°; C4-O5-C6-C7 87°; C7-C8-N9-C10 144°,43.29
4,C1-O2-C3-C4 -83°; O2-C3-C4-O5 74°; C3-C4-O5-C6 -180°; C4-O5-C6-C7 -151°; C7-C8-N9-C10 -68°,44.06

## COCCO[C@H]1C[C@@]1(NCNN)B(O)O

conformer,shape,relative energy (kJ/mol)
1,C1-O2-C3-C4 177°; O2-C3-C4-O5 -65°; C3-C4-O5-C6 171°; C4-O5-C6-C7 -158°; C7-C8-N9-C10 -139°; hydrogen bond O14-H···N9 2.21 Å; hydrogen bond O15-H···O2 2.10 Å; hydrogen bond O15-H···O5 2.28 Å,0.00
2,C1-O2-C3-C4 106°; O2-C3-C4-O5 -62°; C3-C4-O5-C6 -178°; C4-O5-C6-C7 -161°; C7-C8-N9-C10 64°; hydrogen bond O14-H···O5 2.02 Å,2.48
3,C1-O2-C3-C4 -178°; O2-C3-C4-O5 63°; C3-C4-O5-C6 69°; C4-O5-C6-C7 74°; C7-C8-N9-C10 -148°; hydrogen bond O15-H···O5 1.87 Å,4.87
4,C1-O2-C3-C4 180°; O2-C3-C4-O5 -47°; C3-C4-O5-C6 -74°; C4-O5-C6-C7 78°; C7-C8-N9-C10 78°; hydrogen bond O14-H···O2 2.02 Å; hydrogen bond O14-H···O5 2.29 Å,8.18
5,C1-O2-C3-C4 177°; O2-C3-C4-O5 -72°; C3-C4-O5-C6 88°; C4-O5-C6-C7 81°; C7-C8-N9-C10 73°; hydrogen bond O15-H···O5 1.88 Å,22.71